Computed proton affinities (isolated molecules, 298.15 K, ±2 kJ/mol)

**CC(=O)c1ccc(S)cn1**

ion formed              atom  proton affinity (kJ/mol)
CC(=O)c1ccc(S)c[nH+]1   N     925
CC(=[OH+])c1ccc(S)cn1   O     884
CC(=O)c1ccc([SH2+])cn1  S     749

**C#Cc1csc(OC)n1**

ion formed          atom  proton affinity (kJ/mol)
C#Cc1csc(OC)[nH+]1  N     914
C#Cc1csc([OH+]C)n1  O     726